**Tautomers (calculated, isolated molecules, 298.15 K, ±0.018 eV)**

| tautomer A | tautomer B | ΔH (A to B) (eV) | ΔG (A to B) (eV) |
| --- | --- | --- | --- |
| CC(=O)OC1CCN(F)C1 | C=C(O)OC1CCN(F)C1 | 1.123 | 1.156 |
| CC#CCC(=O)OC(=O)CCl | CC#CCC(=O)OC(O)=CCl | 0.733 | 0.742 |
| CC#CCC(=O)OC(=O)CCl | CC#CC=C(O)OC(O)=CCl | 1.418 | 1.426 |
| CC#CCC(=O)OC(=O)CCl | CC#CC=C(O)OC(=O)CCl | 0.572 | 0.562 |
| CC(=O)CCC=C=CC1CO1 | CC(O)=CCC=C=CC1CO1 | 0.477 | 0.510 |
| CC(=O)CCC=C=CC1CO1 | C=C(O)CCC=C=CC1CO1 | 0.537 | 0.561 |
| CS(=O)(=O)C=NO | CS(=O)(=O)CN=O | 0.558 | 0.550 |
| C=CCNC=CC1CCC1 | C=CCN=CCC1CCC1 | -0.154 | -0.141 |
| C=CCNC=CC(N)=O | C=CCNC=CC(=N)O | 0.643 | 0.654 |
| C=CCNC=CC(N)=O | C=CCN=CC=C(N)O | 0.436 | 0.478 |
| C=CCNC=CC(N)=O | C=CCN=CCC(N)=O | 0.158 | 0.162 |
| C=CCNC=CC(N)=O | C=CCN=CCC(=N)O | 0.672 | 0.695 |
| O=C(O)CNO | ONC=C(O)O | 1.004 | 1.010 |
| NCC([SiH3])=S | N=CC([SiH3])S | -0.270 | -0.237 |
| NCC([SiH3])=S | NC=C([SiH3])S | -0.502 | -0.488 |